Calculated geometry and vibrations of O[C@H](Cc1nnco1)Oc1cc2c(c3[nH]cnc13)CC2, C13H12N4O3 (isolated molecules, Å, at the energy minimum):

32
C13H12N4O3
O -1.420 1.524 -2.588
C -1.296 1.624 -1.220
C -1.605 3.058 -0.835
C -1.463 3.273 0.624
N -2.264 2.901 1.563
N -1.667 3.296 2.770
C -0.568 3.870 2.434
O -0.356 3.901 1.100
O 0.042 1.383 -0.765
C 0.393 0.110 -0.432
C 1.322 -0.042 0.593
C 1.722 -1.338 0.916
C 1.254 -2.481 0.298
C 0.330 -2.332 -0.724
N -0.339 -3.183 -1.578
C -1.102 -2.410 -2.402
N -0.990 -1.134 -2.155
C -0.093 -1.040 -1.094
C 2.084 -3.417 1.153
C 2.621 -2.117 1.859
H -1.391 0.570 -2.784
H -1.954 0.924 -0.697
H -2.625 3.281 -1.137
H -0.923 3.711 -1.377
H 0.170 4.315 3.075
H 1.691 0.840 1.095
H -0.275 -4.183 -1.598
H -1.722 -2.838 -3.171
H 1.522 -4.084 1.805
H 2.845 -3.990 0.624
H 3.689 -1.947 1.734
H 2.367 -2.043 2.915

Frequencies (harmonic, cm-1): 18, 28, 32, 70, 97, 140, 152, 170, 217, 242, 256, 272, 296, 338, 349, 381, 422, 472, 492, 520, 559, 588, 607, 641, 656, 658, 679, 706, 758, 775, 791, 797, 809, 851, 866, 870, 877, 896, 953, 966, 971, 993, 1001, 1037, 1044, 1053, 1076, 1098, 1124, 1130, 1140, 1161, 1191, 1194, 1205, 1216, 1228, 1253, 1254, 1303, 1317, 1344, 1348, 1394, 1402, 1408, 1412, 1441, 1472, 1473, 1491, 1510, 1533, 1556, 1560, 1622, 1640, 1683, 3039, 3060, 3068, 3092, 3108, 3125, 3153, 3203, 3260, 3298, 3551, 3683
Zero-point energy: 647 kJ/mol
Entropy at 298.15 K (vibrations below 60 cm^-1 counted as 60): 531.5 J/(mol K)
Rotational constants (GHz): 0.553, 0.238, 0.181